## Calculated effects of one substituent (isolated molecules, 298.15 K, machine-learned potential, ±2 kJ/mol)

### Bond dissociation enthalpy

substituent: molecule | product | bond dissociation enthalpy (kJ/mol)
methoxy: COc1ccc([N+](=O)[O-])nc1 | COc1c[c]c([N+](=O)[O-])nc1 + [H] | 480
tert-butyl: CC(C)(C)c1ccc([N+](=O)[O-])nc1 | CC(C)(C)c1c[c]c([N+](=O)[O-])nc1 + [H] | 480
benzyl: O=[N+]([O-])c1ccc(Cc2ccccc2)cn1 | O=[N+]([O-])c1[c]cc(Cc2ccccc2)cn1 + [H] | 480
aminomethyl: NCc1ccc([N+](=O)[O-])nc1 | NCc1c[c]c([N+](=O)[O-])nc1 + [H] | 481
cyclopropyl: O=[N+]([O-])c1ccc(C2CC2)cn1 | O=[N+]([O-])c1[c]cc(C2CC2)cn1 + [H] | 481
ethyl: CCc1ccc([N+](=O)[O-])nc1 | CCc1c[c]c([N+](=O)[O-])nc1 + [H] | 481
hydroxy: O=[N+]([O-])c1ccc(O)cn1 | O=[N+]([O-])c1[c]cc(O)cn1 + [H] | 481
phenyl: O=[N+]([O-])c1ccc(-c2ccccc2)cn1 | O=[N+]([O-])c1[c]cc(-c2ccccc2)cn1 + [H] | 481
hydroxymethyl: O=[N+]([O-])c1ccc(CO)cn1 | O=[N+]([O-])c1[c]cc(CO)cn1 + [H] | 482
vinyl: C=Cc1ccc([N+](=O)[O-])nc1 | C=Cc1c[c]c([N+](=O)[O-])nc1 + [H] | 482
fluoro: O=[N+]([O-])c1ccc(F)cn1 | O=[N+]([O-])c1[c]cc(F)cn1 + [H] | 482
bromo: O=[N+]([O-])c1ccc(Br)cn1 | O=[N+]([O-])c1[c]cc(Br)cn1 + [H] | 482
H: 2-nitropyridine (O=[N+]([O-])c1ccccn1) | O=[N+]([O-])c1[c]cccn1 + [H] | 482
chloro: O=[N+]([O-])c1ccc(Cl)cn1 | O=[N+]([O-])c1[c]cc(Cl)cn1 + [H] | 482
acetyl: CC(=O)c1ccc([N+](=O)[O-])nc1 | CC(=O)c1c[c]c([N+](=O)[O-])nc1 + [H] | 483
formyl: O=Cc1ccc([N+](=O)[O-])nc1 | O=Cc1c[c]c([N+](=O)[O-])nc1 + [H] | 484
methoxycarbonyl: COC(=O)c1ccc([N+](=O)[O-])nc1 | COC(=O)c1c[c]c([N+](=O)[O-])nc1 + [H] | 484
methylsulfonyl: CS(=O)(=O)c1ccc([N+](=O)[O-])nc1 | CS(=O)(=O)c1c[c]c([N+](=O)[O-])nc1 + [H] | 485
trifluoromethyl: O=[N+]([O-])c1ccc(C(F)(F)F)cn1 | O=[N+]([O-])c1[c]cc(C(F)(F)F)cn1 + [H] | 485
nitro: O=[N+]([O-])c1ccc([N+](=O)[O-])nc1 | O=[N+]([O-])c1c[c]c([N+](=O)[O-])nc1 + [H] | 485

### Deprotonation enthalpy

substituent: molecule | product | deprotonation enthalpy (kJ/mol)
nitro: O=[N+]([O-])CC(O)CS | O=[N+]([O-])[CH-]C(O)CS | 1427
formyl: O=CCC(O)CS | O=C[CH-]C(O)CS | 1454
acetyl: CC(=O)CC(O)CS | CC(=O)[CH-]C(O)CS | 1467
methylsulfonyl: CS(=O)(=O)CC(O)CS | CS(=O)(=O)[CH-]C(O)CS | 1487
carboxy: O=C(O)CC(O)CS | O=C(O)[CH-]C(O)CS | 1489
cyano: N#CCC(O)CS | N#C[CH-]C(O)CS | 1502
carbamoyl: NC(=O)CC(O)CS | NC(=O)[CH-]C(O)CS | 1507
methoxycarbonyl: COC(=O)CC(O)CS | COC(=O)[CH-]C(O)CS | 1508

### Proton affinity

substituent: molecule | product | proton affinity (kJ/mol)
fluoro: OC(F)CCF | [OH2+]C(F)CCF | 762
cyanomethyl: N#CCC(O)CCF | N#CCC([OH2+])CCF | 771
hydroxy: OC(O)CCF | OC([OH2+])CCF | 801
H: OCCCF | [OH2+]CCCF | 806
methoxy: COC(O)CCF | COC([OH2+])CCF | 816
phenoxy: OC(CCF)Oc1ccccc1 | [OH2+]C(CCF)Oc1ccccc1 | 818
4-chlorophenyl: OC(CCF)c1ccc(Cl)cc1 | [OH2+]C(CCF)c1ccc(Cl)cc1 | 822
vinyl: C=CC(O)CCF | C=CC([OH2+])CCF | 824
tert-butyl: CC(C)(C)C(O)CCF | CC(C)(C)C([OH2+])CCF | 838
trimethylsilyl: C[Si](C)(C)C(O)CCF | C[Si](C)(C)C([OH2+])CCF | 846